Tautomers (calculated, isolated molecules, 298.15 K, from a machine-learned potential, ±3 kJ/mol):

tautomer A: tautomer B | ΔH (A to B) (kJ/mol) | ΔG (A to B) (kJ/mol) | B at equilibrium (%)
C#Cc1cccc(C(=O)OCC=O)c1: C#Cc1cccc(C(=O)OC=CO)c1 | 28 | 28 | <1
C#Cc1cccc(C(=O)OCNC(C)=O)c1: C#Cc1cccc(C(=O)OCN=C(C)O)c1 | 60 | 63 | <1
C#Cc1cccc(C(=O)OCNC(C)=O)c1: C#Cc1cccc(C(=O)OCNC(=C)O)c1 | 106 | 109 | <1
C#Cc1cccc(C(=O)OCOC(C)=O)c1: C#Cc1cccc(C(=O)OCOC(=C)O)c1 | 105 | 111 | <1